Computed reaction energies (isolated molecules, 298.15 K, from a machine-learned potential, ±0.8 kcal/mol)

reaction: type, heat of reaction (kcal/mol)
C=Cc1cccc(NC(C)=O)n1 + O = CC(=O)Nc1cccc(CCO)n1: addition of water to the C=C bond, -8.6
C=Cc1cccc(NC(C)=O)n1 + C=CC=C = CC(=O)Nc1cccc(C2CC=CCC2)n1: Diels-Alder reaction with 1,3-butadiene, -38.0
C=Cc1cccc(NC(C)=O)n1 + BrBr = CC(=O)Nc1cccc(C(Br)CBr)n1: addition of bromine to the C=C bond, -26.8